**Computed vibrations (isolated molecules, harmonic)**

**CC(C)[C@@H]1CCN(CCCc2cnncn2)CSC1, C14H24N4S**

Frequencies (harmonic, cm-1): 22, 27, 52, 58, 74, 80, 99, 134, 173, 207, 222, 236, 242, 250, 258, 282, 300, 321, 346, 360, 369, 403, 427, 432, 462, 480, 505, 564, 592, 598, 676, 704, 758, 765, 792, 806, 821, 844, 868, 886, 895, 919, 929, 936, 963, 972, 977, 984, 991, 1013, 1041, 1048, 1059, 1064, 1082, 1097, 1131, 1149, 1154, 1174, 1186, 1194, 1213, 1237, 1255, 1256, 1259, 1275, 1290, 1306, 1310, 1321, 1332, 1338, 1347, 1352, 1370, 1382, 1387, 1391, 1408, 1410, 1414, 1427, 1435, 1464, 1467, 1470, 1481, 1492, 1494, 1498, 1503, 1508, 1514, 1515, 1517, 1574, 1602, 2955, 2960, 3004, 3010, 3030, 3034, 3037, 3042, 3043, 3048, 3054, 3059, 3080, 3089, 3090, 3095, 3105, 3106, 3108, 3109, 3114, 3117, 3183, 3195
Zero-point energy: 235.8 kcal/mol
Entropy at 298.15 K (vibrations below 60 cm^-1 counted as 60): 589.1 J/(mol K)
Rotational constants (GHz): 0.454, 0.277, 0.207

**CC(C)[C@@H]1CCN(CO)[C@@H](/C=N/OC(C)(C)C)C1, C14H28N2O2**

Frequencies (harmonic, cm-1): 19, 38, 40, 63, 66, 90, 112, 138, 158, 185, 192, 219, 224, 237, 249, 257, 264, 271, 273, 283, 328, 340, 357, 382, 386, 398, 425, 460, 462, 473, 503, 531, 543, 571, 646, 705, 777, 790, 818, 863, 890, 903, 929, 931, 938, 943, 955, 963, 974, 984, 989, 1007, 1026, 1034, 1039, 1049, 1060, 1069, 1096, 1114, 1154, 1165, 1180, 1191, 1216, 1234, 1236, 1263, 1283, 1287, 1295, 1313, 1317, 1329, 1350, 1361, 1369, 1374, 1385, 1398, 1399, 1404, 1406, 1406, 1411, 1414, 1424, 1426, 1433, 1476, 1479, 1492, 1494, 1494, 1495, 1499, 1504, 1504, 1506, 1514, 1518, 1519, 1528, 1668, 2976, 2989, 3007, 3029, 3032, 3035, 3039, 3040, 3040, 3043, 3047, 3057, 3073, 3084, 3090, 3104, 3106, 3109, 3112, 3117, 3118, 3120, 3121, 3129, 3130, 3131, 3139, 3822
Zero-point energy: 260.2 kcal/mol
Entropy at 298.15 K (vibrations below 60 cm^-1 counted as 60): 615.5 J/(mol K)
Rotational constants (GHz): 0.691, 0.196, 0.171

**CC(C)[C@@H]1CCN(CO)[C@@H](/C=N\OC(C)(C)C)C1, C14H28N2O2**

Frequencies (harmonic, cm-1): 29, 33, 47, 65, 85, 120, 126, 153, 179, 188, 196, 216, 228, 236, 250, 258, 262, 269, 291, 315, 326, 345, 350, 391, 408, 416, 458, 464, 487, 508, 532, 565, 589, 612, 636, 686, 786, 803, 829, 854, 886, 893, 902, 929, 935, 939, 959, 966, 969, 976, 987, 1024, 1035, 1051, 1053, 1062, 1071, 1085, 1109, 1126, 1151, 1169, 1174, 1194, 1217, 1228, 1239, 1266, 1286, 1290, 1306, 1314, 1319, 1325, 1332, 1360, 1364, 1373, 1387, 1402, 1404, 1406, 1407, 1409, 1414, 1426, 1426, 1444, 1459, 1477, 1477, 1490, 1494, 1494, 1497, 1503, 1505, 1509, 1512, 1514, 1518, 1526, 1529, 1670, 2917, 2924, 2990, 3007, 3029, 3033, 3036, 3040, 3041, 3042, 3046, 3067, 3086, 3091, 3091, 3104, 3107, 3109, 3110, 3117, 3118, 3121, 3124, 3132, 3138, 3143, 3167, 3741
Zero-point energy: 260.8 kcal/mol
Entropy at 298.15 K (vibrations below 60 cm^-1 counted as 60): 602.5 J/(mol K)
Rotational constants (GHz): 0.860, 0.196, 0.180

**CC(C)[C@@H]1CCN(CO)[C@H](/C=N\OC(C)(C)C)C1, C14H28N2O2**

Frequencies (harmonic, cm-1): 25, 34, 41, 63, 74, 102, 137, 158, 166, 182, 196, 201, 224, 226, 258, 263, 270, 273, 310, 335, 344, 368, 377, 392, 420, 422, 436, 465, 477, 497, 517, 546, 578, 602, 657, 698, 788, 811, 835, 858, 885, 902, 906, 928, 935, 940, 964, 966, 973, 978, 980, 998, 1028, 1052, 1061, 1062, 1073, 1092, 1112, 1122, 1152, 1164, 1189, 1199, 1206, 1217, 1229, 1263, 1287, 1290, 1301, 1309, 1313, 1335, 1350, 1355, 1362, 1377, 1383, 1394, 1402, 1403, 1406, 1406, 1411, 1417, 1422, 1426, 1449, 1477, 1477, 1491, 1494, 1494, 1496, 1503, 1504, 1506, 1508, 1511, 1515, 1524, 1528, 1686, 2969, 2979, 2987, 3004, 3018, 3027, 3028, 3030, 3041, 3042, 3046, 3054, 3077, 3086, 3092, 3097, 3103, 3117, 3119, 3121, 3122, 3124, 3126, 3132, 3139, 3142, 3161, 3737
Zero-point energy: 260.8 kcal/mol
Entropy at 298.15 K (vibrations below 60 cm^-1 counted as 60): 604.2 J/(mol K)
Rotational constants (GHz): 0.756, 0.204, 0.179

**CC(C)[C@@H]1CCN[C@@]1(CN)S(=O)(=O)c1nsnc1/C(Cl)=N/O, C11H18ClN5O3S2**

Frequencies (harmonic, cm-1): 29, 33, 36, 61, 68, 79, 88, 113, 141, 159, 179, 183, 196, 208, 220, 225, 229, 246, 265, 268, 291, 298, 320, 334, 341, 365, 378, 388, 404, 420, 455, 469, 508, 532, 560, 585, 597, 620, 630, 655, 686, 731, 754, 780, 819, 841, 856, 860, 887, 914, 934, 939, 955, 980, 984, 1002, 1016, 1025, 1073, 1079, 1098, 1129, 1148, 1159, 1180, 1181, 1202, 1210, 1232, 1240, 1250, 1298, 1318, 1339, 1342, 1358, 1361, 1363, 1369, 1376, 1405, 1409, 1418, 1430, 1433, 1463, 1488, 1492, 1499, 1502, 1513, 1514, 1519, 1530, 1636, 1682, 3018, 3029, 3030, 3033, 3038, 3043, 3047, 3101, 3102, 3108, 3122, 3126, 3126, 3154, 3520, 3543, 3613, 3830
Zero-point energy: 195.8 kcal/mol
Entropy at 298.15 K (vibrations below 60 cm^-1 counted as 60): 657.2 J/(mol K)
Rotational constants (GHz): 0.352, 0.191, 0.152

**CC(C)[C@@H]1CCN[C@H]1C, C8H17N**

Frequencies (harmonic, cm-1): 70, 94, 183, 206, 237, 250, 264, 296, 324, 370, 422, 449, 496, 578, 666, 804, 842, 874, 888, 913, 930, 950, 974, 998, 1000, 1036, 1056, 1097, 1114, 1146, 1162, 1181, 1204, 1232, 1247, 1292, 1300, 1332, 1350, 1354, 1358, 1387, 1395, 1405, 1408, 1421, 1466, 1492, 1494, 1496, 1500, 1502, 1512, 1512, 1519, 2990, 3005, 3021, 3026, 3029, 3032, 3037, 3044, 3096, 3097, 3102, 3106, 3110, 3114, 3116, 3124, 3518
Zero-point energy: 152.4 kcal/mol
Entropy at 298.15 K (vibrations below 60 cm^-1 counted as 60): 402.1 J/(mol K)
Rotational constants (GHz): 2.346, 1.264, 0.925